Geometry (calculated, isolated molecules, Å, at the energy minimum)

**OB(O)S[C@@H]1CC[C@@H](/N=N\c2c(O[C@@H](Cl)Br)cnc3snnc23)C1, C11H12BBrClN5O3S2**

36
OB(O)S[C@@H]1CC[C@@H](/N=N\c2c(O[C@@H](Cl)Br)cnc3snnc23)C1 C11H12BBrClN5O3S2
H -0.8680 -1.5653 -2.9543
C 0.6948 0.5758 -2.5243
H 1.9082 -0.7155 -3.7965
H -0.0852 4.3109 0.7646
C 1.7311 -0.5498 -2.7347
C 1.1058 -1.8214 -2.1217
C -0.8607 0.9373 2.7569
C -1.1518 1.2966 1.4285
N -2.9124 -1.8037 0.5405
H 2.6852 -0.3119 -2.2755
O -0.7381 2.4563 0.8059
H 1.2531 -2.6880 -2.7628
C -0.3339 -0.0198 -1.5680
H -0.9088 -2.1263 -1.2740
N -1.2237 -0.2174 3.3054
H 0.1901 0.8237 -3.4582
H 0.0216 0.0588 -0.5422
N -1.6419 0.6180 -1.7104
B 2.3133 -1.0003 0.5059
C -1.8552 0.4344 0.6035
Br 1.6038 3.1771 2.1697
C -1.8927 -1.0466 2.5035
O 2.2287 0.2974 0.1091
O 2.7874 -1.2659 1.7582
S 1.8363 -2.4087 -0.5441
N -3.1070 -2.8125 1.2954
S -2.4768 -2.6161 2.8717
H 2.4754 0.9033 0.8150
H 2.7863 -2.1947 1.9926
Cl -1.2457 4.1163 2.7861
C -0.2136 3.5143 1.4830
C -0.3806 -1.4880 -1.9786
C -2.2357 -0.7846 1.1717
N -2.3232 0.8255 -0.6942
H -0.3084 1.6092 3.3952
H 1.1423 1.4814 -2.1228

Rotational constants (GHz): 0.197, 0.144, 0.115

**OB(O)S[C@@H]1CC[C@H](/N=N/c2c(O[C@@H](Cl)Br)cnc3snnc23)C1, C11H12BBrClN5O3S2**

36
OB(O)S[C@@H]1CC[C@H](/N=N/c2c(O[C@@H](Cl)Br)cnc3snnc23)C1 C11H12BBrClN5O3S2
H -2.1795 0.8630 0.0505
H -3.0354 0.7334 -1.4848
Cl 4.3266 -0.0346 -3.6302
S 1.5349 2.1714 3.7735
H 5.1124 1.5121 0.6558
C 1.3981 1.4746 1.3633
C 3.1677 1.1977 -0.1754
C 1.8068 1.1493 0.0569
C 2.3640 1.8002 2.3203
N 3.6851 1.8185 2.1085
B -2.2710 -0.7243 2.3632
O 3.7811 0.9834 -1.3861
H 2.2743 0.1566 -2.5323
H -2.8174 -3.0526 -1.4707
C 4.0529 1.5147 0.8756
O -2.9150 0.4632 2.2452
C -2.6722 -1.9881 -1.6459
C -1.0703 -0.1435 -1.5632
Br 3.2964 -1.7527 -1.3272
N 0.0308 0.0241 -0.6199
H -1.1568 -1.8586 3.5065
H -0.9109 0.5150 -2.4186
S -2.2772 -1.9568 1.0245
N 0.0182 1.9169 3.0358
H -2.6912 1.0472 2.9760
C -1.2141 -1.6276 -1.9576
C -3.0089 -1.1221 -0.4298
C 3.2963 -0.0131 -2.2182
C -2.3638 0.2122 -0.7992
N 0.8458 0.9020 -0.9640
O -1.6192 -1.0202 3.5270
H -4.0776 -1.0240 -0.2574
H -3.3213 -1.6890 -2.4716
H -0.5387 -2.2210 -1.3414
H -0.9518 -1.7944 -3.0003
N 0.1006 1.5672 1.8114

Rotational constants (GHz): 0.207, 0.131, 0.093

**OB(O)S[C@@H]1CC[C@H](/N=N\c2c(O[C@@H](Cl)Br)cnc3snnc23)C1, C11H12BBrClN5O3S2**

36
OB(O)S[C@@H]1CC[C@H](/N=N\c2c(O[C@@H](Cl)Br)cnc3snnc23)C1 C11H12BBrClN5O3S2
C -0.7758 0.0656 0.7685
N -1.4052 -1.2317 1.0227
H 0.9738 2.0681 0.6712
O 4.4862 2.4933 2.8689
C 0.6434 1.7353 1.6589
O 3.6475 1.3925 0.9773
N -4.0327 0.6060 -2.2345
H -2.2297 1.6309 0.3556
C -2.2474 -0.6660 -3.3459
C -1.4568 -1.6499 -1.2816
H 0.2704 -2.5547 -4.0489
H 0.2199 -0.1165 2.6698
Br 2.3691 -1.1913 -1.3853
H -0.9694 2.2593 2.9807
N -3.3696 -0.0789 -1.3840
S -3.4780 0.4195 -3.8348
O 0.4137 -3.1654 -1.5906
B 3.4232 2.0385 2.1571
Cl 2.3369 -3.9942 -0.1741
H 0.8214 -2.2711 0.2287
C -0.5154 -2.2697 -2.0805
N -1.3396 -1.2701 -4.1219
C -0.4913 -2.0485 -3.4703
H 2.8748 1.0321 0.5418
S 1.7934 2.3800 2.8998
H -2.4531 0.8288 1.8954
N -1.6609 -2.0091 0.0895
C 1.3018 -2.6786 -0.6532
C 0.4563 0.2213 1.6592
H 1.3261 -0.3338 1.3070
C -2.3559 -0.8079 -1.9578
H -0.9188 3.2577 1.5358
H -0.4930 0.1701 -0.2834
C -0.7810 2.2451 1.9070
H 5.3169 2.2749 2.4409
C -1.7010 1.2188 1.2110

Rotational constants (GHz): 0.204, 0.123, 0.092